Electron affinities of radicals, computed (gas phase, 298.15 K, machine-learned potential, ±2 kJ/mol)

radical: anion | electron affinity (kJ/mol)
[O]C(=O)C1=CC1C=O: O=CC1C=C1C(=O)[O-] | 399
[O]CCC1=CC1[N+](=O)[O-]: O=[N+]([O-])C1C=C1CC[O-] | 241